**Computed tautomers (isolated molecules, 298.15 K, ±0.6 kcal/mol)**

tautomer A	tautomer B	ΔH (A to B) (kcal/mol)	ΔG (A to B) (kcal/mol)	B at equilibrium (%)
C=C(COC=CC(C)=O)CC(=O)O	C=C(O)C=COCC(=C)C=C(O)O	30.8	32.5	<1
C=C(COC=CC(C)=O)CC(=O)O	C=C(O)C=COCC(=C)CC(=O)O	12.1	12.8	<1
C=C(COC=CC(C)=O)CC(=O)O	C=C(C=C(O)O)COC=CC(C)=O	19.2	20.1	<1
C=C(COC=CC(C)=O)CC(C)=O	C=C(O)C=COCC(C)=CC(=C)O	22.2	23.4	<1
C=C(COC=CC(C)=O)CC(C)=O	C=C(O)C=COCC(=C)C=C(C)O	21.0	22.2	<1
C=C(COC=CC(C)=O)CC(C)=O	C=C(O)C=COCC(C)=CC(C)=O	9.1	9.8	<1
C=C(COC=CC(C)=O)CC(C)=O	C=C(O)C=C(C)COC=CC(C)=O	10.0	10.7	<1
C=C(COC=CC(N)=O)C(N)=O	C=C(COC=CC(=N)O)C(=N)O	24.8	25.5	<1
C=C(COC=CC(N)=O)C(N)=O	C=C(COC=CC(N)=O)C(=N)O	13.0	13.4	<1
C=C(COC=CC(N)=O)C(N)=O	C=C(COC=CC(=N)O)C(N)=O	12.3	12.9	<1
C=C(COC=CC1CC1)C(C)=O	C=C(O)C(=C)COC=CC1CC1	12.5	13.1	<1
C=C(COC=CC=O)CC(=O)O	C=C(C=C(O)O)COC=CC=O	20.3	19.8	<1
C=C(COC=CCC(=O)O)c1ccc(Cl)cc1	C=C(COC=CC=C(O)O)c1ccc(Cl)cc1	22.4	21.4	<1
C=C(COC=CCC(C)=O)c1ccco1	C=C(COC=CC=C(C)O)c1ccco1	7.2	6.9	<1
C=C(COC=CCC(C)=O)c1ccco1	C=C(O)CC=COCC(=C)c1ccco1	12.9	12.9	<1
C=C(COC=CCOC)c1ccc(N)cc1	COCC=COCC(C)=C1C=CC(=N)C=C1	17.3	16.6	<1